Calculated geometry (gas phase, Å, at the energy minimum)

28
C12H15Br
H -1.496 -2.231 -0.678
H -0.318 1.625 -2.100
C 0.675 -0.622 -0.926
H -3.835 -1.739 -1.275
H 0.224 -1.328 1.041
C -2.410 1.170 -2.253
H -2.660 2.124 -2.696
Br 0.659 -0.178 3.882
H 2.996 -0.866 0.173
C -3.404 0.227 -2.022
C -1.089 0.888 -1.915
H 0.973 -1.610 -1.284
H -0.577 0.896 1.407
H 3.362 0.088 2.769
C 2.702 0.364 1.950
H 1.347 0.103 -1.392
C 2.328 -0.812 1.032
H 1.421 1.924 2.839
C 1.370 0.925 2.419
H 3.196 1.152 1.374
H 2.410 -1.756 1.567
H 0.767 1.595 0.503
C -0.741 -0.334 -1.343
C -1.749 -1.274 -1.119
C 0.862 -0.567 0.590
H -4.430 0.443 -2.284
C -3.068 -0.999 -1.455
C 0.485 0.793 1.194

Structure: Br[C@H]1CC[C@H](Cc2ccccc2)C1